Enthalpies of isomers (computed, isolated molecules, 298.15 K)

**C5H8N2 (±0.17 kcal/mol)**

isomer	enthalpy above the lowest of these (kcal/mol)
CC#CC/N=N/C	0.0
CC#CC/N=N\C	8.7

**C9H7NOS (±0.5 kcal/mol)**

isomer	enthalpy above the lowest of these (kcal/mol)
Sc1ncccc1-c1ccco1	0.0
C#C[C@H]1C(=O)N[C@@H]1c1cccs1	37.5
C#C[C@H]1NC(=O)[C@@H]1c1cccs1	38.6
C#CC[C@](O)(C#N)c1cccs1	41.1